Vibrations (computed, isolated molecules, harmonic)

C=C(C)CN(C=O)CCC(=O)O, C8H13NO3

Vibrational wavenumbers, cm⁻¹: 28, 40, 50, 63, 103, 120, 178, 188, 241, 294, 314, 359, 388, 402, 433, 509, 520, 555, 620, 664, 681, 765, 810, 836, 845, 933, 958, 977, 996, 1022, 1027, 1051, 1070, 1080, 1166, 1206, 1235, 1255, 1312, 1324, 1348, 1377, 1408, 1416, 1425, 1430, 1453, 1465, 1468, 1485, 1488, 1495, 1503, 1709, 1735, 1808, 2987, 3028, 3045, 3059, 3068, 3088, 3117, 3118, 3131, 3132, 3142, 3233, 3770
Zero-point energy: 130.9 kcal/mol
Entropy at 298.15 K (vibrations below 60 cm^-1 counted as 60): 480.0 J/(mol K)
Rotational constants (GHz): 1.263, 0.637, 0.472

C=C(C)CN(C=O)CN, C6H12N2O

Vibrational wavenumbers, cm⁻¹: 57, 73, 82, 103, 189, 232, 276, 307, 336, 399, 417, 438, 500, 546, 670, 753, 811, 836, 900, 930, 934, 964, 993, 1029, 1052, 1072, 1136, 1177, 1220, 1302, 1320, 1366, 1399, 1413, 1416, 1423, 1453, 1469, 1482, 1488, 1495, 1504, 1662, 1708, 1740, 2975, 3030, 3037, 3080, 3088, 3091, 3132, 3141, 3142, 3231, 3515, 3607
Zero-point energy: 114.6 kcal/mol
Entropy at 298.15 K (vibrations below 60 cm^-1 counted as 60): 417.1 J/(mol K)
Rotational constants (GHz): 2.412, 1.154, 1.019

C=C(C)CN(C=O)CP(C)C, C8H16NOP

Vibrational wavenumbers, cm⁻¹: 33, 35, 47, 71, 107, 135, 177, 185, 197, 213, 236, 273, 289, 326, 374, 391, 405, 454, 528, 672, 682, 717, 733, 748, 815, 836, 840, 887, 920, 931, 952, 964, 974, 995, 1022, 1050, 1074, 1174, 1230, 1302, 1308, 1319, 1323, 1336, 1374, 1416, 1426, 1449, 1454, 1460, 1468, 1472, 1476, 1480, 1482, 1491, 1502, 1709, 1739, 2982, 3026, 3030, 3032, 3035, 3037, 3087, 3090, 3105, 3113, 3122, 3127, 3132, 3132, 3141, 3231
Zero-point energy: 144.5 kcal/mol
Entropy at 298.15 K (vibrations below 60 cm^-1 counted as 60): 498.0 J/(mol K)
Rotational constants (GHz): 1.243, 0.642, 0.483

C=C(C)CN(C=O)C[N+](=O)[O-], C6H10N2O3

Vibrational wavenumbers, cm⁻¹: 31, 41, 57, 61, 117, 167, 185, 266, 290, 357, 385, 397, 417, 497, 535, 568, 678, 712, 765, 840, 897, 940, 941, 972, 998, 1029, 1045, 1053, 1075, 1217, 1252, 1323, 1334, 1359, 1370, 1403, 1418, 1432, 1450, 1458, 1460, 1487, 1498, 1505, 1630, 1710, 1768, 3010, 3032, 3046, 3093, 3097, 3110, 3136, 3145, 3186, 3236
Zero-point energy: 105.0 kcal/mol
Entropy at 298.15 K (vibrations below 60 cm^-1 counted as 60): 453.5 J/(mol K)
Rotational constants (GHz): 1.427, 0.830, 0.617

C=C(C)CN(C=O)C[Si](C)(C)C, C9H19NOSi

Vibrational wavenumbers, cm⁻¹: 21, 35, 50, 74, 96, 121, 146, 153, 165, 168, 188, 197, 211, 222, 244, 290, 319, 364, 385, 404, 445, 527, 604, 647, 676, 680, 692, 706, 712, 760, 782, 824, 836, 864, 873, 883, 914, 926, 966, 992, 1017, 1049, 1073, 1170, 1230, 1284, 1289, 1291, 1300, 1311, 1323, 1371, 1416, 1423, 1438, 1452, 1454, 1456, 1462, 1468, 1471, 1476, 1478, 1483, 1491, 1501, 1709, 1735, 2978, 3023, 3027, 3028, 3030, 3031, 3036, 3086, 3088, 3091, 3105, 3107, 3110, 3112, 3114, 3124, 3133, 3140, 3230
Zero-point energy: 166.4 kcal/mol
Entropy at 298.15 K (vibrations below 60 cm^-1 counted as 60): 543.0 J/(mol K)
Rotational constants (GHz): 1.058, 0.538, 0.428

C=C(C)CN(C=O)Cc1ccc(Cl)cc1, C12H14ClNO

Vibrational wavenumbers, cm⁻¹: 18, 32, 45, 55, 73, 120, 140, 182, 200, 270, 295, 308, 343, 363, 397, 401, 416, 421, 458, 513, 552, 641, 671, 679, 735, 759, 815, 838, 848, 859, 902, 930, 957, 968, 991, 995, 995, 1026, 1037, 1050, 1074, 1118, 1121, 1194, 1198, 1228, 1240, 1297, 1318, 1323, 1344, 1370, 1390, 1417, 1425, 1440, 1454, 1472, 1481, 1483, 1490, 1502, 1531, 1623, 1648, 1709, 1740, 2987, 3028, 3031, 3060, 3077, 3091, 3128, 3132, 3140, 3174, 3184, 3211, 3212, 3230
Zero-point energy: 148.1 kcal/mol
Entropy at 298.15 K (vibrations below 60 cm^-1 counted as 60): 517.5 J/(mol K)
Rotational constants (GHz): 0.964, 0.270, 0.224